Electron affinities of radicals (calculated, isolated molecules, 298.15 K, ±3 kJ/mol)

radical	anion	electron affinity (kJ/mol)
CSc1cc(C[NH])cc(Cc2ccccc2)n1	CSc1cc(C[NH-])cc(Cc2ccccc2)n1	128.5